**Reaction enthalpies from bond strengths (computed, gas phase, 298.15 K, bond dissociation enthalpies in kJ/mol, ±2 kJ/mol)**

SCOCOCS + chlorine (ClCl) → hydrogen chloride (Cl) + SCOC(Cl)OCS: ΔH -133 kJ/mol
  broken: H-C in SCOCOCS 411, Cl-Cl in chlorine (ClCl) 242
  formed: H-Cl in hydrogen chloride (Cl) 431, C-Cl in SCOC(Cl)OCS 355